## Computed vibrations (gas phase, harmonic)

### N#CC[C@](N)(O)Cc1ccccc1, C10H12N2O

Frequencies (harmonic, cm-1): 41, 68, 88, 98, 138, 253, 275, 287, 324, 365, 367, 379, 420, 425, 445, 470, 527, 562, 629, 655, 720, 750, 816, 840, 866, 874, 906, 926, 944, 962, 997, 1011, 1018, 1026, 1051, 1075, 1112, 1158, 1175, 1201, 1224, 1235, 1254, 1283, 1334, 1340, 1362, 1369, 1444, 1467, 1486, 1489, 1533, 1630, 1653, 1666, 2302, 3061, 3073, 3118, 3133, 3173, 3174, 3189, 3198, 3210, 3496, 3580, 3794
Zero-point energy: 541.4 kJ/mol
Entropy at 298.15 K (vibrations below 60 cm^-1 counted as 60): 454.2 J/(mol K)
Rotational constants (GHz): 1.768, 0.458, 0.416

### N#CC[C@](N)(O)F, C3H5FN2O

Frequencies (harmonic, cm-1): 88, 137, 268, 333, 358, 374, 428, 476, 514, 558, 636, 840, 856, 940, 965, 1003, 1123, 1177, 1255, 1349, 1368, 1420, 1470, 1653, 2304, 3088, 3146, 3522, 3618, 3803
Zero-point energy: 233.7 kJ/mol
Entropy at 298.15 K (vibrations below 60 cm^-1 counted as 60): 346.8 J/(mol K)
Rotational constants (GHz): 4.962, 1.805, 1.760